## Enthalpies of isomers of C6H10N2OS (calculated, isolated molecules, 298.15 K, ±0.2 kcal/mol)

isomer: enthalpy above the lowest of these (kcal/mol)
- CS/C=C\C=N\NC(C)=O: 0.0
- CS/C=C/C=N/NC(C)=O: 0.1
- CS/C=C\C=N/NC(C)=O: 2.1
- CS/C=C/C=N\NC(C)=O: 1.9